Computed bond strengths (gas phase, 298.15 K, ±0.018 eV)

CC(=S)S:

bond	radicals formed	bond dissociation enthalpy (eV)
C-C	[CH3] (methyl radical) + S=[C]S	3.524
C-S	C[C]=S + [SH] (sulfanyl radical)	3.212
C-H	[CH2]C(=S)S + [H] (hydrogen atom)	3.815
S-H	CC([S])=S + [H] (hydrogen atom)	3.380

CC(=S)[Si](C)(C)C:

bond	radicals formed	bond dissociation enthalpy (eV)
C-C	[CH3] (methyl radical) + C[Si](C)(C)[C]=S	3.336
C-Si	C[C]=S + C[Si](C)C	3.569
C-Si	CC(=S)[Si](C)C + [CH3] (methyl radical)	3.821
C-H	[CH2]C(=S)[Si](C)(C)C + [H] (hydrogen atom)	3.526
C-H	[CH2][Si](C)(C)C(C)=S + [H] (hydrogen atom)	4.377